Bond dissociation enthalpies, computed (gas phase, 298.15 K, from a machine-learned potential, ±0.5 kcal/mol)

**CC#CC(O)CB(O)O**

| bond | radicals formed | bond dissociation enthalpy (kcal/mol) |
| --- | --- | --- |
| C-C | [CH3] (methyl radical) + [C]#CC(O)CB(O)O | 126.3 |
| C-C | [C]#CC + O[CH]CB(O)O | 119.5 |
| C-O | CC#C[CH]CB(O)O + [OH] (hydroxyl radical) | 83.5 |
| C-C | CC#C[CH]O + [CH2]B(O)O | 74.0 |
| C-B | [CH2]C(O)C#CC + O[B]O | 108.2 |
| B-O | CC#CC(O)C[B]O + [OH] (hydroxyl radical) | 150.8 |
| C-H | [CH2]C#CC(O)CB(O)O + [H] (hydrogen atom) | 91.4 |
| C-H | CC#C[C](O)CB(O)O + [H] (hydrogen atom) | 83.5 |
| O-H | CC#CC([O])CB(O)O + [H] (hydrogen atom) | 108.1 |
| C-H | CC#CC(O)[CH]B(O)O + [H] (hydrogen atom) | 96.9 |
| O-H | CC#CC(O)CB([O])O + [H] (hydrogen atom) | 115.2 |

**COc1ccc(C(C)C(=O)O)cc1**

| bond | radicals formed | bond dissociation enthalpy (kcal/mol) |
| --- | --- | --- |
| C-O | [CH3] (methyl radical) + CC(C(=O)O)c1ccc([O])cc1 | 64.7 |
| C-O | C[O] (methoxy radical) + CC(C(=O)O)c1cc[c]cc1 | 101.9 |
| C-C | COc1cc[c]cc1 + C[CH]C(=O)O | 95.4 |
| C-C | COc1ccc([CH]C(=O)O)cc1 + [CH3] (methyl radical) | 71.9 |
| C-C | C[CH]c1ccc(OC)cc1 + O=[C]O | 79.1 |
| C-O | COc1ccc(C(C)[C]=O)cc1 + [OH] (hydroxyl radical) | 109.2 |
| C-H | [CH2]Oc1ccc(C(C)C(=O)O)cc1 + [H] (hydrogen atom) | 97.6 |
| C-H | COc1[c]cc(C(C)C(=O)O)cc1 + [H] (hydrogen atom) | 112.5 |
| C-H | COc1c[c]c(C(C)C(=O)O)cc1 + [H] (hydrogen atom) | 112.8 |
| C-H | COc1ccc([C](C)C(=O)O)cc1 + [H] (hydrogen atom) | 88.9 |
| C-H | [CH2]C(C(=O)O)c1ccc(OC)cc1 + [H] (hydrogen atom) | 102.4 |
| O-H | COc1ccc(C(C)C([O])=O)cc1 + [H] (hydrogen atom) | 109.4 |